## Conformers (calculated, gas phase, atoms numbered as in the SMILES, hydrogens last, from a machine-learned potential, ±0.4 kJ/mol)

### N#Cc1cccc(N(c2ccncn2)[C@@H](O)C=O)c1C(F)(F)F

conformer: shape, ΔE (kJ/mol)
1: C6-C7-N8-C9 79°; C7-N8-C9-C10 13°; C7-N8-C15-O16 78°; N8-C15-O16-H31 132°; N8-C15-C17-O18 -145°; hydrogen bond O16-H···O18 2.04 Å, 0.00
2: C6-C7-N8-C9 -107°; C7-N8-C9-C10 0°; C7-N8-C15-O16 118°; N8-C15-O16-H31 63°; N8-C15-C17-O18 45°; hydrogen bond O16-H···N14 2.14 Å, 6.25
3: C6-C7-N8-C9 68°; C7-N8-C9-C10 29°; C7-N8-C15-O16 84°; N8-C15-O16-H31 69°; N8-C15-C17-O18 42°; hydrogen bond O16-H···N14 2.20 Å, 8.88

### C=CC[C@@H]1C[C@@H]1CF

1: C1-C2-C3-C4 118°; C2-C3-C4-C5 154°; C5-C6-C7-F8 -153°, 0.00
2: C1-C2-C3-C4 -120°; C2-C3-C4-C5 -83°; C5-C6-C7-F8 -148°, 1.80
3: C1-C2-C3-C4 5°; C2-C3-C4-C5 -85°; C5-C6-C7-F8 -146°, 2.11
4: C1-C2-C3-C4 -3°; C2-C3-C4-C5 149°; C5-C6-C7-F8 77°, 2.49
5: C1-C2-C3-C4 -123°; C2-C3-C4-C5 150°; C5-C6-C7-F8 79°, 3.87

### CC(C)(C)[N@@]1C[C@@H]1CN

1: C1-C2-N5-C6 87°; C6-C7-C8-N9 -146°; C7-C8-N9-H24 64°, 0.00
2: C1-C2-N5-C6 -31°; C6-C7-C8-N9 -143°; C7-C8-N9-H24 -63°, 2.13
3: C1-C2-N5-C6 87°; C6-C7-C8-N9 91°; C7-C8-N9-H24 177°, 5.37
4: C1-C2-N5-C6 -157°; C6-C7-C8-N9 85°; C7-C8-N9-H24 -56°, 5.76
5: C1-C2-N5-C6 -155°; C6-C7-C8-N9 87°; C7-C8-N9-H24 65°, 9.40

### CC(C)(C)[N@@]1C[C@H]1CN

1: C1-C2-N5-C6 -166°; C6-C7-C8-N9 145°; C7-C8-N9-H24 169°, 0.00
2: C1-C2-N5-C6 84°; C6-C7-C8-N9 -98°; C7-C8-N9-H24 -59°, 1.60
3: C1-C2-N5-C6 -46°; C6-C7-C8-N9 154°; C7-C8-N9-H24 -69°, 2.29
4: C1-C2-N5-C6 105°; C6-C7-C8-N9 -87°; C7-C8-N9-H24 56°, 2.91
5: C1-C2-N5-C6 106°; C6-C7-C8-N9 -88°; C7-C8-N9-H24 -176°, 4.03

### CC(C)[C@@H]1N[C@@]2(CCCc3ncncn3)[C@H](NCC[C@H]2NN)O1

1: C1-C2-C4-N5 177°; N5-C6-C7-C8 -70°; C6-C7-C8-C9 174°; C7-C8-C9-C10 -180°; C8-C9-C10-N11 -3°, 0.00
2: C1-C2-C4-N5 62°; N5-C6-C7-C8 53°; C6-C7-C8-C9 -147°; C7-C8-C9-C10 67°; C8-C9-C10-N11 -166°; hydrogen bond N5-H···N15 2.25 Å; hydrogen bond N22-H···N5 2.12 Å, 1.27
3: C1-C2-C4-N5 -61°; N5-C6-C7-C8 -36°; C6-C7-C8-C9 -166°; C7-C8-C9-C10 72°; C8-C9-C10-N11 -168°; hydrogen bond N21-H···N15 2.14 Å, 4.61
4: C1-C2-C4-N5 -178°; N5-C6-C7-C8 -179°; C6-C7-C8-C9 -167°; C7-C8-C9-C10 63°; C8-C9-C10-N11 -125°, 7.15
5: C1-C2-C4-N5 177°; N5-C6-C7-C8 -173°; C6-C7-C8-C9 -65°; C7-C8-C9-C10 -62°; C8-C9-C10-N11 134°, 8.90

### CC(C)[C@@H]1N[C@@]2(CCCc3ncncn3)[C@H](NN)CCN[C@H]2O1

1: C1-C2-C4-N5 180°; N5-C6-C7-C8 44°; C6-C7-C8-C9 -146°; C7-C8-C9-C10 68°; C8-C9-C10-N11 14°; N5 on C6 equatorial; C7 on C6 axial; N17 on C16 equatorial; O23 on C22 axial; hydrogen bond N5-H···N11 2.29 Å, 0.00
2: C1-C2-C4-N5 178°; N5-C6-C7-C8 -62°; C6-C7-C8-C9 176°; C7-C8-C9-C10 -180°; C8-C9-C10-N11 92°; N5 on C6 equatorial; C7 on C6 axial; N17 on C16 equatorial; O23 on C22 axial, 5.45
3: C1-C2-C4-N5 61°; N5-C6-C7-C8 -65°; C6-C7-C8-C9 163°; C7-C8-C9-C10 -70°; C8-C9-C10-N11 101°; N5 on C6 equatorial; C7 on C6 axial; N17 on C16 equatorial; O23 on C22 axial, 7.73
4: C1-C2-C4-N5 -60°; N5-C6-C7-C8 -178°; C6-C7-C8-C9 173°; C7-C8-C9-C10 62°; C8-C9-C10-N11 -108°; N5 on C6 equatorial; C7 on C6 axial; N17 on C16 equatorial; O23 on C22 axial, 10.13
5: C1-C2-C4-N5 66°; N5-C6-C7-C8 54°; C6-C7-C8-C9 -166°; C7-C8-C9-C10 -61°; C8-C9-C10-N11 103°; N5 on C6 equatorial; C7 on C6 axial; N17 on C16 equatorial; O23 on C22 axial, 10.36